Reaction energies, computed (gas phase, 298.15 K, ±3 kJ/mol):

reaction	type	ΔH (kJ/mol)	ΔG (kJ/mol)
CC(=O)C=CO + methanol (CO) = COC(C)(O)C=CO	addition of methanol to the carbonyl group	1.1	57.0
CC(=O)C=CO + methylamine (CN) = CN=C(C)C=CO + water (O)	imine formation with methylamine	35.4	39.7
CC(=O)C=CO + water (O) = CC(=O)CC(O)O	addition of water to the C=C bond	-25.3	21.3
CC(=O)C=CO + chlorine (ClCl) = O=C(C=CO)CCl + hydrogen chloride (Cl)	chlorination of a saturated carbon	-103.0	-99.8
CC(=O)C=CO + hydrogen bromide (Br) = CC(=O)CC(O)Br	addition of hydrogen bromide to the C=C bond	-31.0	13.6
CC(=O)C=CO + hydrogen chloride (Cl) = CC(=O)C(Cl)CO	addition of hydrogen chloride to the C=C bond	1.7	44.2
CC(=O)C=CO + 1,3-butadiene (C=CC=C) = CC(=O)C1CC=CCC1O	Diels-Alder reaction with 1,3-butadiene	-119.5	-59.5
CC(=O)C=CO + water (O) = CC(=O)C(O)CO	addition of water to the C=C bond	5.1	51.8
CC(=O)C=CS(C)(=O)=O + methane (C) = ethane (CC) + CS(=O)(=O)C=CC=O	exchange of groups with methane	41.9	39.0
CC(=O)C=CS(C)(=O)=O + hydrogen chloride (Cl) = CC(=O)C(Cl)CS(C)(=O)=O	addition of hydrogen chloride to the C=C bond	-68.7	-21.1
CC(=O)C=CS(C)(=O)=O + water (O) = CC(=O)C(O)CS(C)(=O)=O	addition of water to the C=C bond	-64.9	-14.9
CC(=O)C=CS(C)(=O)=O + hydrogen ([H][H]) = CC(=O)CCS(C)(=O)=O	hydrogenation of the C=C bond	-142.8	-103.8
CC(=O)C=CS(C)(=O)=O + methanol (CO) = COC(C)(O)C=CS(C)(=O)=O	addition of methanol to the carbonyl group	-40.8	15.5
CC(=O)C=CS(C)(=O)=O + hydrogen chloride (Cl) = CC(=O)CC(Cl)S(C)(=O)=O	addition of hydrogen chloride to the C=C bond	-64.0	-18.6
CC(=O)C=CS(C)(=O)=O + chlorine (ClCl) = CS(=O)(=O)C=CC(=O)CCl + hydrogen chloride (Cl)	chlorination of a saturated carbon	-99.1	-96.3
CC(=O)C=CS(C)(=O)=O + hydrogen bromide (Br) = CC(=O)C(Br)CS(C)(=O)=O	addition of hydrogen bromide to the C=C bond	-80.5	-32.7
CC(=O)CC=CC(=O)O + methanol (CO) = COC(C)(O)CC=CC(=O)O	addition of methanol to the carbonyl group	-42.0	15.5
CC(=O)CC=CC(=O)O + water (O) = CC(=O)CC(O)CC(=O)O	addition of water to the C=C bond	-54.4	-5.1
CC(=O)CC=CC(=O)O + hydrogen chloride (Cl) = CC(=O)CCC(Cl)C(=O)O	addition of hydrogen chloride to the C=C bond	-47.5	-1.8
CC(=O)CC=CC(=O)O + hydrogen bromide (Br) = CC(=O)CCC(Br)C(=O)O	addition of hydrogen bromide to the C=C bond	-58.4	-11.9
CC(=O)CC=CC(=O)O + hydrogen ([H][H]) = CC(=O)CCCC(=O)O	hydrogenation of the C=C bond	-123.4	-86.5
CC(=O)CC=CC(=O)O = C=CCC(C)=O + carbon dioxide (O=C=O)	loss of carbon dioxide	-16.1	-61.0
CC(=O)CC=CC(=O)O + bromine (BrBr) = CC(=O)CC(Br)C(Br)C(=O)O	addition of bromine to the C=C bond	-98.2	-48.0
CC(=O)CC=CC(=O)O + chlorine (ClCl) = CC(=O)C(Cl)C=CC(=O)O + hydrogen chloride (Cl)	chlorination of a saturated carbon	-110.3	-106.7
CC(=O)CC=CC1CC1 + 1,3-butadiene (C=CC=C) = CC(=O)CC1CC=CCC1C1CC1	Diels-Alder reaction with 1,3-butadiene	-168.3	-102.8
CC(=O)CC=CC1CC1 + water (O) = CC(=O)CCC(O)C1CC1	addition of water to the C=C bond	-50.7	-1.0
CC(=O)CC=CC1CC1 + methanol (CO) = COC(C)(O)CC=CC1CC1	addition of methanol to the carbonyl group	-42.8	14.1
CC(=O)CC=CC1CC1 + hydrogen chloride (Cl) = CC(=O)CCC(Cl)C1CC1	addition of hydrogen chloride to the C=C bond	-74.9	-29.0
CC(=O)CC=CC1CC1 + hydrogen bromide (Br) = CC(=O)CCC(Br)C1CC1	addition of hydrogen bromide to the C=C bond	-83.8	-37.6
CC(=O)CC=CC1CC1 + hydrogen bromide (Br) = CC(=O)CC(Br)CC1CC1	addition of hydrogen bromide to the C=C bond	-75.5	-30.5
CC(=O)CC=CC1CC1 + hydrogen chloride (Cl) = CC(=O)CC(Cl)CC1CC1	addition of hydrogen chloride to the C=C bond	-67.5	-22.6
CC(=O)CC=CC1CC1 + hydroxylamine (NO) = CC(CC=CC1CC1)=NO + water (O)	oxime formation	-45.5	-40.0
CC(=O)CC=CC1CO1 + water (O) = CC(=O)CCC(O)C1CO1	addition of water to the C=C bond	-55.4	-1.1
CC(=O)CC=CC1CO1 + hydrogen ([H][H]) = CC(O)CC=CC1CO1	hydrogenation of the C=O bond	-65.4	-26.2
CC(=O)CC=CC1CO1 + hydrogen bromide (Br) = CC(=O)CC(Br)CC1CO1	addition of hydrogen bromide to the C=C bond	-81.3	-32.1
CC(=O)CC=CC1CO1 + hydrogen ([H][H]) = CC(=O)CCCC1CO1	hydrogenation of the C=C bond	-127.0	-86.9
CC(=O)CC=CC1CO1 + hydrogen chloride (Cl) = CC(=O)CCC(Cl)C1CO1	addition of hydrogen chloride to the C=C bond	-70.3	-21.7
CC(=O)CC=CC1CO1 + water (O) = CC(O)(O)CC=CC1CO1	hydration of the carbonyl group	-27.3	24.0
CC(=O)CC=CC1CO1 + methylamine (CN) = CN=C(C)CC=CC1CO1 + water (O)	imine formation with methylamine	0.7	5.0
CC(=O)CC=CC1CO1 + bromine (BrBr) = CC(=O)CC(Br)C(Br)C1CO1	addition of bromine to the C=C bond	-118.6	-68.0
CC(=O)CC=CCCO + hydrogen cyanide (C#N) = CC(O)(C#N)CC=CCCO	addition of hydrogen cyanide to the carbonyl group	-40.5	5.6
CC(=O)CC=CCCO + water (O) = CC(=O)CCC(O)CCO	addition of water to the C=C bond	-45.7	0.5
CC(=O)CC=CCCO + hydrogen bromide (Br) = CC(=O)CC(Br)CCCO	addition of hydrogen bromide to the C=C bond	-64.5	-21.1
CC(=O)CC=CCCO = CC(=O)CC=CCC=O + hydrogen ([H][H])	loss of hydrogen from the alcohol	81.7	42.9
CC(=O)CC=CCCO + methylamine (CN) = CN=C(C)CC=CCCO + water (O)	imine formation with methylamine	3.7	7.3
CC(=O)CC=CCCO + water (O) = CC(=O)CC(O)CCCO	addition of water to the C=C bond	-54.2	-1.8
CC(=O)CC=CCCO + methane (C) = CC=CCC(C)=O + ethanol (CCO)	exchange of groups with methane	21.0	8.6
CC(=O)CC=CCCO + hydrogen bromide (Br) = CC(=O)CCC(Br)CCO	addition of hydrogen bromide to the C=C bond	-72.0	-27.2